Conformers (computed, gas phase, atoms numbered as in the SMILES, hydrogens last, ±0.4 kJ/mol)

CP(C)[C@H]1C[C@@H](C(=O)O)O1:

conformer	shape	ΔE (kJ/mol)
1	C1-P2-C4-C5 -165°; C5-C6-C7-O8 -73°; C6-C7-O9-H21 -1°; hydrogen bond O9-H···O10 1.94 Å	0.00
2	C1-P2-C4-C5 -60°; C5-C6-C7-O8 102°; C6-C7-O9-H21 178°	2.87
3	C1-P2-C4-C5 78°; C5-C6-C7-O8 -79°; C6-C7-O9-H21 0°; hydrogen bond O9-H···O10 1.97 Å	3.97
4	C1-P2-C4-C5 -161°; C5-C6-C7-O8 -35°; C6-C7-O9-H21 178°	4.02
5	C1-P2-C4-C5 -32°; C5-C6-C7-O8 -69°; C6-C7-O9-H21 -2°; hydrogen bond O9-H···O10 1.93 Å	5.34

CP(C)[C@H]1C[C@H](C(=O)OCO)CO1:

conformer	shape	ΔE (kJ/mol)
1	C1-P2-C4-C5 -176°; C5-C6-C7-O8 -5°; C6-C7-O9-C10 179°; C7-O9-C10-O11 -68°; O9-C10-O11-H26 74°; hydrogen bond O11-H···O8 2.23 Å	0.00
2	C1-P2-C4-C5 71°; C5-C6-C7-O8 -6°; C6-C7-O9-C10 180°; C7-O9-C10-O11 -68°; O9-C10-O11-H26 73°; hydrogen bond O11-H···O8 2.22 Å	0.96
3	C1-P2-C4-C5 -173°; C5-C6-C7-O8 -36°; C6-C7-O9-C10 179°; C7-O9-C10-O11 -68°; O9-C10-O11-H26 74°; hydrogen bond O11-H···O8 2.22 Å	1.34
4	C1-P2-C4-C5 80°; C5-C6-C7-O8 -20°; C6-C7-O9-C10 178°; C7-O9-C10-O11 -67°; O9-C10-O11-H26 74°; hydrogen bond O11-H···O8 2.21 Å	4.60
5	C1-P2-C4-C5 76°; C5-C6-C7-O8 -107°; C6-C7-O9-C10 -179°; C7-O9-C10-O11 67°; O9-C10-O11-H26 -74°; hydrogen bond O11-H···O8 2.22 Å	5.24